**Bond dissociation enthalpies, calculated (isolated molecules, 298.15 K, machine-learned potential, ±0.4 kcal/mol)**

CSCC(=O)SC

bond: radicals formed, bond dissociation enthalpy (kcal/mol)
- C-H: [CH2]SC(=O)CSC + [H], 95.5
- C-H: [CH2]SCC(=O)SC + [H], 94.7
- C-H: CS[CH]C(=O)SC + [H], 84.6
- C-S: [CH3] + CSC(=O)C[S], 75.3
- C-S: CSC[C]=O + C[S], 75.0
- C-C: [CH2]SC + CS[C]=O, 74.7
- C-S: CSCC(=O)[S] + [CH3], 72.7
- C-S: C[S] + [CH2]C(=O)SC, 67.4

CSCSC(=O)CCl

- C-H: [CH2]SCSC(=O)CCl + [H], 94.9
- C-H: CS[CH]SC(=O)CCl + [H], 90.0
- C-H: CSCSC(=O)[CH]Cl + [H], 89.9
- C-C: CSCS[C]=O + [CH2]Cl, 77.4
- C-S: [CH3] + O=C(CCl)SC[S], 75.7
- C-Cl: [CH2]C(=O)SCSC + [Cl], 75.0
- C-S: CSC[S] + O=[C]CCl, 73.5
- C-S: [CH2]SC + O=C([S])CCl, 68.0
- C-S: C[S] + [CH2]SC(=O)CCl, 67.6

CSCSC(C)=O

- C-H: [CH2]C(=O)SCSC + [H], 97.1
- C-H: [CH2]SCSC(C)=O + [H], 94.6
- C-H: CS[CH]SC(C)=O + [H], 91.1
- C-C: CSCS[C]=O + [CH3], 83.9
- C-S: [CH3] + CC(=O)SC[S], 75.1
- C-S: CSC[S] + C[C]=O, 74.8
- C-S: [CH2]SC + CC(=O)[S], 69.8
- C-S: C[S] + [CH2]SC(C)=O, 67.1

N#CCSC(=O)CCF

- C-F: [CH2]CC(=O)SCC#N + [F], 112.2
- C-C: [C]#N + [CH2]SC(=O)CCF, 110.8
- C-H: N#CCSC(=O)C[CH]F + [H], 100.5
- C-H: N#CCSC(=O)[CH]CF + [H], 94.7
- C-H: N#C[CH]SC(=O)CCF + [H], 87.8
- C-C: [CH2]C(=O)SCC#N + [CH2]F, 86.5
- C-C: N#CCS[C]=O + [CH2]CF, 84.8
- C-S: N#CC[S] + O=[C]CCF, 76.7
- C-S: [CH2]C#N + O=C([S])CCF, 67.3